## Deprotonation enthalpies of CCc1cc(NC(C)=O)cc(C(=O)OC)c1, computed (gas phase, 298.15 K, ±0.03 eV)

ion formed	atom	deprotonation enthalpy (eV)
CCc1cc([N-]C(C)=O)cc(C(=O)OC)c1	N	14.947
[CH2-]C(=O)Nc1cc(CC)cc(C(=O)OC)c1	C	15.804